**Bonds broken and formed, computed (isolated molecules, 298.15 K, bond dissociation enthalpies in kJ/mol, machine-learned potential, ±2 kJ/mol)**

O=C1CCC(C(F)(F)F)CC1Cl + chlorine (ClCl) -> hydrogen chloride (Cl) + O=C1C(Cl)CC(C(F)(F)F)CC1Cl
Broken: H-C in O=C1CCC(C(F)(F)F)CC1Cl 386, Cl-Cl in chlorine (ClCl) 242
Formed: H-Cl in hydrogen chloride (Cl) 431, C-Cl in O=C1C(Cl)CC(C(F)(F)F)CC1Cl 306
ΔH = 628 - 737 = -109 kJ/mol

O=C1CCC(C(F)(F)F)CC1O + hydrogen ([H][H]) -> O=C1CCC(C(F)(F)F)CC1 + water (O)
Broken: C-O in O=C1CCC(C(F)(F)F)CC1O 374, H-H in hydrogen ([H][H]) 435
Formed: C-H in O=C1CCC(C(F)(F)F)CC1 383, O-H in water (O) 496
ΔH = 809 - 879 = -70 kJ/mol

O=C1CCC(C2CC2)CC1Br + hydrogen bromide (Br) -> bromine (BrBr) + O=C1CCC(C2CC2)CC1
Broken: Br-C in O=C1CCC(C2CC2)CC1Br 258, Br-H in hydrogen bromide (Br) 365
Formed: Br-Br in bromine (BrBr) 192, C-H in O=C1CCC(C2CC2)CC1 382
ΔH = 623 - 574 = 49 kJ/mol